**Acidities of NC(=S)NCCO, calculated (gas phase, 298.15 K, ±1.8 kJ/mol)**

ion formed: atom, deprotonation enthalpy (kJ/mol)
- NC(=S)[N-]CCO: N, 1419.8
- [NH-]C(=S)NCCO: N, 1438.1